Conformers (computed, isolated molecules, atoms numbered as in the SMILES, hydrogens last, ±0.004 eV)

c1cncc(C[C@@H]2CCc3ncnnc3C2)c1

| conformer | shape | ΔE (eV) |
| --- | --- | --- |
| 1 | C4-C5-C6-C7 105°; C5-C6-C7-C8 -65° | 0.000 |
| 2 | C4-C5-C6-C7 -74°; C5-C6-C7-C8 -64° | 0.009 |
| 3 | C4-C5-C6-C7 79°; C5-C6-C7-C8 -176° | 0.014 |
| 4 | C4-C5-C6-C7 82°; C5-C6-C7-C8 -174° | 0.023 |
| 5 | C4-C5-C6-C7 -89°; C5-C6-C7-C8 61° | 0.024 |

c1cncc(C[C@@H]2N[C@@H]3SCC[C@H]23)c1

| conformer | shape | ΔE (eV) |
| --- | --- | --- |
| 1 | C4-C5-C6-C7 -120°; C5-C6-C7-N8 -176° | 0.000 |
| 2 | C4-C5-C6-C7 -69°; C5-C6-C7-N8 48° | 0.017 |
| 3 | C4-C5-C6-C7 -83°; C5-C6-C7-N8 -63° | 0.022 |
| 4 | C4-C5-C6-C7 -103°; C5-C6-C7-N8 173° | 0.044 |
| 5 | C4-C5-C6-C7 75°; C5-C6-C7-N8 172° | 0.050 |